# Proton affinities, calculated (isolated molecules, 298.15 K, machine-learned potential, ±2 kJ/mol)

## CP(C)NC(=O)NC=O

{"ion_formed": "C[PH+](C)NC(=O)NC=O", "atom": "P", "proton_affinity_kj_per_mol": 943.1}
{"ion_formed": "CP(C)NC(=O)NC=[OH+]", "atom": "O", "proton_affinity_kj_per_mol": 877.4}
{"ion_formed": "CP(C)NC(=[OH+])NC=O", "atom": "O", "proton_affinity_kj_per_mol": 870.8}

## C=COC(C=Cc1ccc(C#N)cc1)CC#N

{"ion_formed": "C=COC(C=Cc1ccc(C#[NH+])cc1)CC#N", "atom": "N", "proton_affinity_kj_per_mol": 823.3}
{"ion_formed": "C=COC(C=Cc1ccc(C#N)cc1)CC#[NH+]", "atom": "N", "proton_affinity_kj_per_mol": 788.6}
{"ion_formed": "C=C[OH+]C(C=Cc1ccc(C#N)cc1)CC#N", "atom": "O", "proton_affinity_kj_per_mol": 768.6}

## NCOC(=O)c1cccc(C2CC2)c1

{"ion_formed": "[NH3+]COC(=O)c1cccc(C2CC2)c1", "atom": "N", "proton_affinity_kj_per_mol": 905.7}
{"ion_formed": "NCOC(=[OH+])c1cccc(C2CC2)c1", "atom": "O", "proton_affinity_kj_per_mol": 883.9}

## N#CCCC=CCc1ccccc1

{"ion_formed": "[NH+]#CCCC=CCc1ccccc1", "atom": "N", "proton_affinity_kj_per_mol": 849.6}

## c1ccc2c(OC3CCOC3)cccc2c1

{"ion_formed": "c1ccc2c(OC3CC[OH+]C3)cccc2c1", "atom": "O", "proton_affinity_kj_per_mol": 848.9}
{"ion_formed": "c1ccc2c([OH+]C3CCOC3)cccc2c1", "atom": "O", "proton_affinity_kj_per_mol": 824.4}

## CC(C)(C)c1ccc2ccc(O)cc2n1

{"ion_formed": "CC(C)(C)c1ccc2ccc(O)cc2[nH+]1", "atom": "N", "proton_affinity_kj_per_mol": 987.0}
{"ion_formed": "CC(C)(C)c1ccc2ccc([OH2+])cc2n1", "atom": "O", "proton_affinity_kj_per_mol": 754.0}